Computed bonds broken and formed (gas phase, 298.15 K, bond dissociation enthalpies in kJ/mol, ±2 kJ/mol):

CC(F)CCC1CC1 + ClCl -> CCl + FC(Cl)CCC1CC1: ΔH -82.8 kJ/mol
  broken: C-C in CC(F)CCC1CC1 386.6, Cl-Cl in ClCl 242.0
  formed: C-Cl in CCl 349.7, C-Cl in FC(Cl)CCC1CC1 361.7